Proton affinities, computed (gas phase, 298.15 K, ±2 kJ/mol)

**COC(=O)C1CCN(N(C)C)CC1**

ion formed: atom, proton affinity (kJ/mol)
COC(=O)C1CC[NH+](N(C)C)CC1: N, 978.4
COC(=O)C1CCN([NH+](C)C)CC1: N, 951.1
COC(=[OH+])C1CCN(N(C)C)CC1: O, 844.4

**COC(=O)C1CCN(O)CC1**

COC(=[OH+])C1CCN(O)CC1: O, 829.0

**COC(=O)C1CCN(S(C)(=O)=O)CC1**

COC(=O)C1CCN(S(C)(=O)=[OH+])CC1: O, 839.5